**Conformers, computed (gas phase, atoms numbered as in the SMILES, hydrogens last, ±0.004 eV)**

**Cc1cc(C(F)(F)C(N)=O)c(C)nc1F**

conformer: shape | energy above the lowest (eV)
1: C3-C4-C5-F6 -128°; C4-C5-C8-N9 140°; C5-C8-N9-H20 174° | 0.000
2: C3-C4-C5-F6 27°; C4-C5-C8-N9 108°; C5-C8-N9-H20 13° | 0.017
3: C3-C4-C5-F6 -114°; C4-C5-C8-N9 -114°; C5-C8-N9-H20 -175° | 0.033

**Cc1cc(C(F)(F)F)c(NC/C=N/O)[nH]1**

1: C3-C4-C5-F6 -44°; C4-C9-N10-C11 -155°; C9-N10-C11-C12 -87°; N10-C11-C12-N13 110°; C12-N13-O14-H24 -178°; hydrogen bond N15-H···N13 2.24 Å | 0.000
2: C3-C4-C5-F6 -39°; C4-C9-N10-C11 101°; C9-N10-C11-C12 -70°; N10-C11-C12-N13 -118°; C12-N13-O14-H24 -179° | 0.071
3: C3-C4-C5-F6 -158°; C4-C9-N10-C11 -91°; C9-N10-C11-C12 -170°; N10-C11-C12-N13 -120°; C12-N13-O14-H24 -180° | 0.083
4: C3-C4-C5-F6 -163°; C4-C9-N10-C11 -152°; C9-N10-C11-C12 159°; N10-C11-C12-N13 -9°; C12-N13-O14-H24 -180° | 0.116